Proton affinities (computed, gas phase, 298.15 K, ±0.02 eV):

**CC(=O)c1coc(O)c1**

| ion formed | atom | proton affinity (eV) |
| --- | --- | --- |
| CC(=O)c1coc([OH2+])c1 | O | 7.099 |

**CC(C)(C)C(O)S**

| ion formed | atom | proton affinity (eV) |
| --- | --- | --- |
| CC(C)(C)C(O)[SH2+] | S | 8.346 |
| CC(C)(C)C([OH2+])S | O | 8.247 |

**NCc1c[nH]c(O)n1**

| ion formed | atom | proton affinity (eV) |
| --- | --- | --- |
| NCc1c[nH]c(O)[nH+]1 | N | 9.923 |
| [NH3+]Cc1c[nH]c(O)n1 | N | 9.873 |
| NCc1c[nH]c([OH2+])n1 | O | 7.169 |